**Conformers of NCCC(=O)N1CCCCCNC1, calculated (gas phase, atoms numbered as in the SMILES, hydrogens last, machine-learned potential, ±0.1 kcal/mol)**

{"conformer": "1", "shape": "H14-N1-C2-C3 171°; N1-C2-C3-C4 69°; C2-C3-C4-O5 -2°; C3-C4-N6-C7 3°; hydrogen bond N1-H···O5 2.27 Å", "relative_energy_kcal_per_mol": 0.00}
{"conformer": "2", "shape": "H14-N1-C2-C3 -170°; N1-C2-C3-C4 -65°; C2-C3-C4-O5 -8°; C3-C4-N6-C7 11°", "relative_energy_kcal_per_mol": 1.15}
{"conformer": "3", "shape": "H14-N1-C2-C3 56°; N1-C2-C3-C4 64°; C2-C3-C4-O5 8°; C3-C4-N6-C7 -179°", "relative_energy_kcal_per_mol": 1.35}
{"conformer": "4", "shape": "H14-N1-C2-C3 -59°; N1-C2-C3-C4 66°; C2-C3-C4-O5 0°; C3-C4-N6-C7 179°", "relative_energy_kcal_per_mol": 1.47}
{"conformer": "5", "shape": "H14-N1-C2-C3 178°; N1-C2-C3-C4 179°; C2-C3-C4-O5 -99°; C3-C4-N6-C7 -178°", "relative_energy_kcal_per_mol": 2.27}